Conformers, computed (isolated molecules, atoms numbered as in the SMILES, hydrogens last, ±0.4 kJ/mol):

CC(C)COC(=O)OCC(C)C:

conformer,shape,energy above the lowest (kJ/mol)
1,C1-C2-C4-O5 178°; C2-C4-O5-C6 -83°; C4-O5-C6-O7 -2°; O5-C6-O8-C9 -179°; C6-O8-C9-C10 83°,0.00
2,C1-C2-C4-O5 62°; C2-C4-O5-C6 -178°; C4-O5-C6-O7 1°; O5-C6-O8-C9 -179°; C6-O8-C9-C10 83°,0.51
3,C1-C2-C4-O5 62°; C2-C4-O5-C6 -175°; C4-O5-C6-O7 -1°; O5-C6-O8-C9 179°; C6-O8-C9-C10 -83°,0.62
4,C1-C2-C4-O5 -62°; C2-C4-O5-C6 179°; C4-O5-C6-O7 0°; O5-C6-O8-C9 -180°; C6-O8-C9-C10 -178°,0.89
5,C1-C2-C4-O5 -175°; C2-C4-O5-C6 180°; C4-O5-C6-O7 0°; O5-C6-O8-C9 180°; C6-O8-C9-C10 -179°,0.93

NC[C@H](O)[C@H](O)Oc1ccccc1:

conformer,shape,energy above the lowest (kJ/mol)
1,H14-N1-C2-C3 165°; N1-C2-C3-O4 60°; C2-C3-O4-H19 -94°; C2-C3-C5-O6 69°; C3-C5-O6-H21 -47°; hydrogen bond O4-H···O6 2.21 Å; hydrogen bond O6-H···N1 1.91 Å,0.00
2,H14-N1-C2-C3 -161°; N1-C2-C3-O4 40°; C2-C3-O4-H19 -27°; C2-C3-C5-O6 167°; C3-C5-O6-H21 -37°; hydrogen bond O4-H···N1 2.01 Å; hydrogen bond O6-H···O4 2.06 Å,8.22
3,H14-N1-C2-C3 76°; N1-C2-C3-O4 -168°; C2-C3-O4-H19 -171°; C2-C3-C5-O6 -59°; C3-C5-O6-H21 22°; hydrogen bond O6-H···N1 1.88 Å,9.38
4,H14-N1-C2-C3 159°; N1-C2-C3-O4 -49°; C2-C3-O4-H19 34°; C2-C3-C5-O6 67°; C3-C5-O6-H21 38°; hydrogen bond O4-H···N1 2.07 Å; hydrogen bond O6-H···O4 2.12 Å,12.93
5,H14-N1-C2-C3 178°; N1-C2-C3-O4 60°; C2-C3-O4-H19 -167°; C2-C3-C5-O6 -66°; C3-C5-O6-H21 -60°,14.70

NC[C@H](O)[C@@H](O)Oc1ccccc1:

conformer,shape,energy above the lowest (kJ/mol)
1,H14-N1-C2-C3 -166°; N1-C2-C3-O4 -174°; C2-C3-O4-H19 -77°; C2-C3-C5-O6 -61°; C3-C5-O6-H21 36°; hydrogen bond O6-H···N1 1.88 Å,0.00
2,H14-N1-C2-C3 161°; N1-C2-C3-O4 -50°; C2-C3-O4-H19 33°; C2-C3-C5-O6 74°; C3-C5-O6-H21 41°; hydrogen bond O4-H···N1 2.10 Å; hydrogen bond O6-H···O4 2.08 Å,5.46
3,H14-N1-C2-C3 73°; N1-C2-C3-O4 43°; C2-C3-O4-H19 -20°; C2-C3-C5-O6 76°; C3-C5-O6-H21 50°; hydrogen bond O4-H···N1 2.03 Å; hydrogen bond O6-H···O4 2.21 Å,7.70
4,H14-N1-C2-C3 62°; N1-C2-C3-O4 -65°; C2-C3-O4-H19 169°; C2-C3-C5-O6 65°; C3-C5-O6-H21 41°; hydrogen bond O6-H···O4 2.21 Å,8.26

CC(=O)C[C@H](C=O)CC(C)C:

conformer,shape,energy above the lowest (kJ/mol)
1,C1-C2-C4-C5 -162°; C2-C4-C5-C6 -143°; C4-C5-C6-O7 2°; C4-C5-C8-C9 -65°; C5-C8-C9-C10 -67°,0.00
2,C1-C2-C4-C5 168°; C2-C4-C5-C6 -64°; C4-C5-C6-O7 -25°; C4-C5-C8-C9 178°; C5-C8-C9-C10 58°,0.73
3,C1-C2-C4-C5 -178°; C2-C4-C5-C6 -63°; C4-C5-C6-O7 -44°; C4-C5-C8-C9 180°; C5-C8-C9-C10 60°,0.83
4,C1-C2-C4-C5 -167°; C2-C4-C5-C6 -165°; C4-C5-C6-O7 9°; C4-C5-C8-C9 48°; C5-C8-C9-C10 59°,2.18
5,C1-C2-C4-C5 -164°; C2-C4-C5-C6 -161°; C4-C5-C6-O7 -116°; C4-C5-C8-C9 -169°; C5-C8-C9-C10 -174°,3.28